**Tautomers (calculated, isolated molecules, 298.15 K, ±0.03 eV)**

tautomer A: tautomer B | ΔH (A to B) (eV) | ΔG (A to B) (eV)
C=CCCCC=C(O)OC: C=CCCCCC(=O)OC | -1.101 | -1.106
CC(C)(C)CN=CC=C(O)O: CC(C)(C)CN=CCC(=O)O | -0.329 | -0.354
CC(C)(C)CNC=CC(=O)O: CC(C)(C)CN=CCC(=O)O | 0.065 | 0.069
COC(=O)CC(=C(O)NCCN)S(C)(=O)=O: COC(=O)CC(C(=O)NCCN)S(C)(=O)=O | -0.569 | -0.614
COC(O)=CC(C(=O)NCCN)S(C)(=O)=O: COC(=O)CC(C(=O)NCCN)S(C)(=O)=O | -0.896 | -0.974
COC(O)=CC(C(O)=NCCN)S(C)(=O)=O: COC(=O)CC(C(=O)NCCN)S(C)(=O)=O | -1.635 | -1.674
COC(=O)CC(C(O)=NCCN)S(C)(=O)=O: COC(=O)CC(C(=O)NCCN)S(C)(=O)=O | -0.551 | -0.605